## Tautomers (calculated, isolated molecules, 298.15 K, machine-learned potential, ±0.4 kcal/mol)

tautomer A: tautomer B | ΔH (A to B) (kcal/mol) | ΔG (A to B) (kcal/mol) | B at equilibrium (%)
O=C(CS)OCC1CC1: OC(C=S)OCC1CC1 | 27.6 | 28.2 | <1
O=C(CS)OCC1CC1: OC(=CS)OCC1CC1 | 21.2 | 21.4 | <1
O=C(NCF)NCF: OC(=NCF)NCF | 14.3 | 14.1 | <1
NCC(N)C(=O)OCS: N=C(CN)C(O)OCS | 18.0 | 18.2 | <1
NCC(N)C(=O)OCS: NCC(N)=C(O)OCS | 22.3 | 22.3 | <1
NCC(N)C(=O)OCS: N=CC(N)C(O)OCS | 19.4 | 19.3 | <1
NCC(N)C(=O)OCS: NC=C(N)C(O)OCS | 19.4 | 18.9 | <1